Distorted molecules: calculated positions (Å) and forces (eV/Å, ±0.009); atoms in the order of the SMILES, hydrogens last

O=[N+]([O-])N[C@H]1CCC[C@H]1C(F)(F)F

Energy above the relaxed shape: 3.889 eV

{"atoms": ["O", "N", "O", "N", "C", "C", "C", "C", "C", "C", "F", "F", "F", "H", "H", "H", "H", "H", "H", "H", "H", "H"],
 "positions": [[-2.064, -1.518, 1.874], [-2.247, -0.275, 1.739], [-2.784, 0.349, 2.474], [-1.948, 0.341, 0.438], [-0.707, -0.345, -0.193], [-0.407, 0.534, -1.465], [0.998, 0.207, -1.932], [1.583, -0.838, -0.811], [0.502, -0.504, 0.477], [0.959, 0.555, 1.257], [0.988, 1.646, 0.445], [2.432, 0.4, 1.732], [0.3, 0.592, 2.355], [-1.746, 1.302, 0.646], [-1.077, -1.226, -0.5], [-1.274, 0.159, -2.175], [-0.547, 1.681, -1.401], [0.967, -0.42, -2.71], [1.536, 1.045, -1.828], [1.345, -1.864, -1.096], [2.538, -0.597, -0.573], [0.524, -1.35, 1.143]],
 "forces": [[0.65, 1.547, -1.117], [3.324, -6.961, -6.29], [-4.508, 6.411, 6.654], [1.997, -2.356, 0.53], [-3.676, 5.675, -1.599], [-3.17, -0.006, -1.52], [-1.673, -3.001, 4.783], [-5.771, 1.609, 0.307], [5.164, -4.863, -0.849], [5.326, 1.303, 0.05], [-0.039, 0.586, 2.198], [-3.726, 0.381, -1.38], [-0.733, 1.906, 1.452], [0.016, 0.571, 0.285], [-1.067, -3.142, -1.1], [1.897, 1.014, 0.809], [0.028, -2.008, 0.435], [0.422, -1.022, -3.814], [2.351, 2.673, -0.877], [0.532, 0.158, 0.055], [2.81, 0.117, 0.876], [-0.154, -0.591, 0.114]]}

O=C(O)C/C=C/C=N/c1ccco1

Energy above the relaxed shape: 3.917 eV

{"atoms": ["O", "C", "O", "C", "C", "C", "C", "N", "C", "C", "C", "C", "O", "H", "H", "H", "H", "H", "H", "H", "H", "H"],
 "positions": [[1.476, -2.681, -3.178], [1.079, -1.742, -3.816], [1.43, -1.531, -5.1], [0.125, -0.683, -3.327], [-0.076, -0.737, -1.85], [-0.011, 0.336, -1.052], [-0.23, 0.241, 0.376], [-0.174, 1.293, 1.112], [-0.383, 1.182, 2.461], [-0.386, 2.156, 3.416], [-0.653, 1.503, 4.656], [-0.729, 0.446, 4.188], [-0.632, -0.036, 3.035], [2.017, -2.257, -5.343], [0.482, 0.293, -3.652], [-0.818, -0.859, -3.854], [-0.283, -1.711, -1.424], [0.209, 1.321, -1.445], [-0.442, -0.746, 0.789], [-0.216, 3.2, 3.231], [-0.73, 1.951, 5.631], [-0.995, -0.682, 4.965]],
 "forces": [[-0.013, 0.032, -0.015], [0.015, -0.047, 0.01], [-0.008, 0.016, 0.007], [0.015, 0.009, 0.015], [-0.002, -0.026, -0.038], [-0.005, 0.006, 0.028], [0.001, 0.061, 0.008], [0.027, 0.185, -0.036], [0.67, 1.741, -3.024], [0.535, 1.992, -1.82], [1.41, 14.738, 4.197], [-4.07, -22.858, 6.632], [0.712, 1.237, -3.81], [0.003, -0.004, -0.003], [-0.001, -0.001, -0.002], [-0.006, -0.001, -0.007], [0.0, -0.005, 0.006], [-0.001, -0.005, 0.003], [0.001, -0.036, 0.005], [0.038, 0.061, -0.196], [-0.043, -0.419, -0.101], [0.722, 3.325, -1.859]]}

C#CC[C@H]1CC[C@@H](N)C1

Energy above the relaxed shape: 1.462 eV

{"atoms": ["C", "C", "C", "C", "C", "C", "C", "N", "C", "H", "H", "H", "H", "H", "H", "H", "H", "H", "H", "H", "H", "H"],
 "positions": [[0.781, -2.209, 2.332], [1.107, -1.931, 1.108], [1.424, -1.694, -0.189], [0.602, -0.559, -0.8], [-0.955, -0.772, -0.887], [-1.556, 0.442, -0.261], [-0.602, 1.584, -0.439], [-0.885, 2.787, 0.328], [0.757, 0.799, -0.183], [0.555, -2.36, 3.368], [2.457, -1.463, -0.346], [1.279, -2.568, -0.791], [0.932, -0.434, -1.847], [-1.113, -1.677, -0.178], [-1.264, -1.032, -1.863], [-2.523, 0.779, -0.731], [-1.791, 0.385, 0.825], [-0.552, 1.833, -1.418], [-0.861, 2.543, 1.346], [-0.06, 3.425, 0.296], [1.687, 1.347, -0.494], [0.803, 0.612, 1.016]],
 "forces": [[1.669, 1.546, -6.212], [-2.481, -2.454, 10.723], [0.205, 1.187, -3.755], [-0.58, 0.758, -2.292], [1.497, -2.412, 3.395], [-2.888, 1.836, 0.139], [2.341, -1.515, 2.509], [1.142, 0.155, 1.603], [0.345, 0.959, 3.522], [0.039, 0.014, -0.327], [0.848, 0.292, 0.231], [-0.307, -0.731, -0.383], [0.127, -0.342, 0.254], [-0.325, 1.211, -1.362], [-0.457, -0.053, -0.938], [0.636, -0.676, 0.397], [0.325, -0.481, -0.586], [-0.138, 1.043, -3.246], [-0.352, 0.02, -1.093], [-0.888, -0.593, -0.44], [-0.833, -0.449, 0.326], [0.077, 0.685, -2.464]]}

CC(=O)C[C@H]1C[C@H]1/C=C/OC(C)=O

Energy above the relaxed shape: 2.086 eV

{"atoms": ["C", "C", "O", "C", "C", "C", "C", "C", "C", "O", "C", "C", "O", "H", "H", "H", "H", "H", "H", "H", "H", "H", "H", "H", "H", "H", "H"],
 "positions": [[-1.334, -2.452, -0.369], [-0.368, -2.102, 0.699], [-0.571, -1.997, 1.835], [1.011, -1.655, 0.112], [1.905, -1.093, 1.154], [2.935, 0.001, 0.815], [1.751, 0.356, 1.739], [0.504, 1.03, 1.18], [0.301, 1.627, -0.012], [-0.845, 2.288, -0.342], [-1.484, 1.758, -1.338], [-2.702, 2.636, -1.698], [-1.096, 0.752, -1.944], [-1.548, -1.601, -1.056], [-0.863, -3.288, -1.044], [-2.277, -2.89, 0.103], [0.873, -0.982, -0.727], [1.465, -2.537, -0.325], [2.256, -1.741, 1.922], [2.763, 0.371, -0.306], [3.829, 0.082, 1.107], [2.02, 0.458, 2.769], [-0.381, 1.061, 1.956], [1.07, 1.629, -0.765], [-3.243, 2.144, -2.536], [-3.34, 2.6, -0.826], [-2.428, 3.521, -1.904]],
 "forces": [[-1.23, -2.483, -1.088], [2.349, 1.481, -4.919], [-1.318, -0.179, 4.525], [-0.426, -0.591, 0.411], [1.778, 1.815, 1.017], [-9.003, 0.385, -5.061], [-0.638, -1.011, -3.039], [-1.304, 1.016, 2.084], [2.128, -1.184, 1.664], [0.121, 0.583, 1.561], [-1.017, -1.149, -3.338], [-1.631, -8.123, 1.014], [-0.921, 1.592, 1.145], [0.166, -0.491, 0.721], [-0.831, 1.489, 1.189], [1.117, 0.75, -0.809], [-0.288, 0.244, -0.032], [0.224, -0.291, -0.07], [0.001, -0.766, 0.292], [0.635, -0.696, 2.545], [6.604, 0.156, 2.487], [-0.39, 0.149, 0.375], [1.696, -0.056, -1.674], [0.017, 0.139, -0.258], [0.457, 0.493, 0.541], [-0.241, 0.292, 0.156], [1.948, 6.435, -1.437]]}

C=CC[C@H]1CCC=C1Cc1ccccc1

Energy above the relaxed shape: 0.566 eV

{"atoms": ["C", "C", "C", "C", "C", "C", "C", "C", "C", "C", "C", "C", "C", "C", "C", "H", "H", "H", "H", "H", "H", "H", "H", "H", "H", "H", "H", "H", "H", "H", "H", "H", "H"],
 "positions": [[2.505, 0.344, -3.318], [2.151, 0.128, -2.082], [0.745, -0.14, -1.688], [0.22, 0.905, -0.685], [0.173, 2.325, -1.238], [-1.024, 3.012, -0.562], [-1.893, 1.885, -0.219], [-1.205, 0.672, -0.262], [-1.729, -0.66, 0.132], [-0.961, -1.268, 1.239], [-0.639, -0.574, 2.389], [0.063, -1.203, 3.447], [0.493, -2.474, 3.327], [0.193, -3.212, 2.207], [-0.504, -2.597, 1.144], [1.794, 0.317, -4.151], [3.568, 0.544, -3.636], [2.881, 0.162, -1.332], [0.689, -1.114, -1.194], [0.08, -0.16, -2.543], [0.889, 0.892, 0.218], [0.011, 2.241, -2.346], [1.118, 2.861, -1.146], [-0.716, 3.6, 0.309], [-1.553, 3.775, -1.284], [-2.928, 1.965, 0.149], [-2.8, -0.528, 0.443], [-1.752, -1.309, -0.697], [-0.991, 0.459, 2.485], [0.287, -0.577, 4.326], [1.037, -2.933, 4.107], [0.521, -4.248, 2.085], [-0.735, -3.198, 0.273]],
 "forces": [[1.67, 0.496, -2.646], [-1.213, -0.183, 0.025], [-0.181, 0.086, 1.069], [0.602, -0.177, 0.507], [0.204, 0.197, -1.298], [-0.367, 2.154, -1.843], [0.204, -3.113, 0.725], [-1.266, 2.615, 0.052], [-1.549, 1.252, 0.8], [0.863, -1.328, 0.316], [-0.065, 0.212, 0.915], [-0.764, 3.055, -0.232], [0.252, -1.301, 0.132], [-0.407, -0.048, -1.735], [0.054, -0.397, 0.713], [0.144, 0.008, 0.414], [-1.24, -0.223, 0.578], [0.877, -0.002, 1.153], [-0.016, -0.083, -0.062], [-0.05, 0.001, -0.337], [-0.495, -0.162, -0.536], [-0.127, 0.146, 0.84], [-0.062, 0.019, 0.211], [-0.073, -0.119, 0.013], [0.995, -1.321, 1.294], [0.563, 0.012, -0.288], [0.798, -0.12, -0.209], [0.084, -0.926, -1.099], [0.261, -0.364, 0.069], [-0.08, -0.584, -0.404], [0.502, -0.357, 0.766], [-0.108, 0.416, 0.177], [-0.008, 0.137, -0.081]]}

CC(=O)OC[C@H](OC(C)=O)[C@H]1CO1

Energy above the relaxed shape: 8.449 eV

{"atoms": ["C", "C", "O", "O", "C", "C", "O", "C", "C", "O", "C", "C", "O", "H", "H", "H", "H", "H", "H", "H", "H", "H", "H", "H", "H"],
 "positions": [[3.105, 0.049, 1.495], [2.216, -0.399, 0.285], [2.308, -0.246, -0.896], [0.976, -1.013, 0.751], [0.151, -1.536, 0.104], [-1.339, -0.623, 0.072], [-0.553, 0.751, -0.622], [-0.559, 0.534, -1.867], [0.254, 2.041, -2.31], [-0.873, -0.19, -2.658], [-1.769, -0.261, 1.344], [-3.025, -0.159, 1.346], [-2.487, -1.202, 1.99], [3.388, -0.69, 2.028], [3.82, 0.477, 0.977], [2.499, 0.777, 1.977], [-0.09, -2.503, 0.448], [0.541, -1.843, -0.879], [-1.883, -0.947, -0.685], [0.222, 2.038, -3.431], [-0.214, 2.919, -1.821], [1.154, 1.852, -2.083], [-1.111, 0.229, 2.0], [-3.726, -0.413, 0.556], [-3.4, 0.369, 2.196]],
 "forces": [[-6.034, 2.191, -4.44], [-2.553, -0.761, 0.16], [1.058, 0.09, 0.814], [11.85, 7.423, 9.889], [-10.579, -5.268, -8.848], [10.67, -0.03, -1.416], [-3.134, -3.532, 4.264], [5.114, 10.99, 1.033], [-7.58, -0.918, -2.975], [-3.014, -6.53, -4.441], [9.993, 0.751, -0.467], [-13.789, 3.606, 2.427], [0.64, -5.931, 1.497], [1.722, -4.979, 3.781], [4.025, 2.305, -1.813], [-0.27, 0.443, 0.794], [-0.995, -1.363, 1.179], [-0.783, 0.86, -0.86], [-3.118, -1.405, -2.756], [-0.317, 0.459, 0.961], [0.431, -0.708, -0.437], [6.807, -0.918, 2.179], [0.84, 1.136, 0.228], [0.336, 0.508, -0.238], [-1.319, 1.583, -0.513]]}